**Reaction enthalpies from bond strengths (computed, isolated molecules, 298.15 K, bond dissociation enthalpies in kJ/mol, ±2 kJ/mol)**

CS(=O)(=O)CC(=O)NCF + S -> CS(=O)(=O)CS + O=CNCF; broken C-C in CS(=O)(=O)CC(=O)NCF 384.9, S-H in S 380.5; formed C-S in CS(=O)(=O)CS 322.5, C-H in O=CNCF 395.3; ΔH 765.4 - 717.8 = 47.6 kJ/mol

COC(=O)COCC#N + CCl -> COCC(=O)OC + N#CCCl; broken O-C in COC(=O)COCC#N 323.2, C-Cl in CCl 349.7; formed O-C in COCC(=O)OC 356.6, C-Cl in N#CCCl 297.3; ΔH 672.9 - 653.9 = 19.0 kJ/mol